# Tautomers (calculated, isolated molecules, 298.15 K, from a machine-learned potential, ±1.9 kJ/mol)

tautomer A: tautomer B; ΔH (A to B) (kJ/mol); ΔG (A to B) (kJ/mol)
CC(C)c1cc(-c2ccccc2)[nH]n1: CC(C)c1cc(-c2ccccc2)n[nH]1; -0.8; -0.3
CC(C)c1cc(Br)n[nH]1: CC(C)c1cc(Br)[nH]n1; 2.0; 1.8
CC(C)c1cc(C#N)[nH]n1: CC(C)c1cc(C#N)n[nH]1; -2.2; -1.9
CC(C)c1cc(C#N)n[nH]1: CC(C)c1cc(C#N)[nH]n1; 2.2; 1.9